# Calculated enthalpies of homolysis (isolated molecules, 298.15 K, some bonds left out, ±0.5 kcal/mol)

## CSC1(CN)CS1

bond: radicals formed | enthalpy of homolysis (kcal/mol)
C-H: CSC1(CN)[CH]S1 + [H] | 101.8
N-H: CSC1(C[NH])CS1 + [H] | 101.1
C-H: [CH2]SC1(CN)CS1 + [H] | 95.5
C-C: CS[C]1CS1 + [CH2]N | 80.7
C-S: C[S] + NC[C]1CS1 | 75.3
C-S: [CH3] + NCC1([S])CS1 | 70.8

## CSC1(CNc2ccnc3cnccc23)CCCC1(C)C(C)(C)C

C-H: CSC1(CNc2[c]cnc3cnccc23)CCCC1(C)C(C)(C)C + [H] | 113.1
C-H: CSC1(CNc2ccnc3cnc[c]c23)CCCC1(C)C(C)(C)C + [H] | 110.7
C-H: CSC1(CNc2ccnc3cn[c]cc23)CCCC1(C)C(C)(C)C + [H] | 108.9
C-H: CSC1(CNc2ccnc3[c]nccc23)CCCC1(C)C(C)(C)C + [H] | 107.1
C-H: CSC1(CNc2c[c]nc3cnccc23)CCCC1(C)C(C)(C)C + [H] | 106.3
C-N: CSC1(C[NH])CCCC1(C)C(C)(C)C + [c]1ccnc2cnccc12 | 105.1
C-H: [CH2]C(C)(C)C1(C)CCCC1(CNc1ccnc2cnccc12)SC + [H] | 99.6
C-H: [CH2]C1(C(C)(C)C)CCCC1(CNc1ccnc2cnccc12)SC + [H] | 99.2
C-H: CSC1(CNc2ccnc3cnccc23)C[CH]CC1(C)C(C)(C)C + [H] | 95.9
C-H: CSC1(CNc2ccnc3cnccc23)CC[CH]C1(C)C(C)(C)C + [H] | 93.8
C-H: CSC1(CNc2ccnc3cnccc23)[CH]CCC1(C)C(C)(C)C + [H] | 93.8
C-H: [CH2]SC1(CNc2ccnc3cnccc23)CCCC1(C)C(C)(C)C + [H] | 92.4
N-H: CSC1(C[N]c2ccnc3cnccc23)CCCC1(C)C(C)(C)C + [H] | 91.1
C-H: CSC1([CH]Nc2ccnc3cnccc23)CCCC1(C)C(C)(C)C + [H] | 86.8
C-C: CSC1(CNc2ccnc3cnccc23)CCCC1(C)[C](C)C + [CH3] | 75.8
C-C: CSC1(CNc2ccnc3cnccc23)CCC[C]1C(C)(C)C + [CH3] | 74.1
C-N: [CH2]C1(SC)CCCC1(C)C(C)(C)C + [NH]c1ccnc2cnccc12 | 74.1
C-S: [CH3] + CC(C)(C)C1(C)CCCC1([S])CNc1ccnc2cnccc12 | 70.3
C-C: CSC1(CNc2ccnc3cnccc23)CCC[C]1C + C[C](C)C | 66.6
C-C: CS[C]1CCCC1(C)C(C)(C)C + [CH2]Nc1ccnc2cnccc12 | 63.9
C-S: C[S] + CC(C)(C)C1(C)CCC[C]1CNc1ccnc2cnccc12 | 60.6

## CSC1(Cl)CC1Cl

C-H: CSC1(Cl)[CH]C1Cl + [H] | 107.7
C-H: CSC1(Cl)C[C]1Cl + [H] | 104.7
C-H: [CH2]SC1(Cl)CC1Cl + [H] | 96.3
C-Cl: CSC1(Cl)[CH]C1 + [Cl] | 89.6
C-Cl: CS[C]1CC1Cl + [Cl] | 80.8
C-S: C[S] + Cl[C]1CC1Cl | 78.9
C-S: [CH3] + [S]C1(Cl)CC1Cl | 73.7

## CSC1(Cl)CCC1NO

C-H: CSC1(Cl)C[CH]C1NO + [H] | 101.5
C-H: CSC1(Cl)[CH]CC1NO + [H] | 100.4
C-H: CSC1(Cl)CC[C]1NO + [H] | 95.9
C-H: [CH2]SC1(Cl)CCC1NO + [H] | 95.4
N-H: CSC1(Cl)CCC1[N]O + [H] | 83.5
C-Cl: CS[C]1CCC1NO + [Cl] | 80.1
O-H: CSC1(Cl)CCC1N[O] + [H] | 76.3
C-S: [CH3] + ONC1CCC1([S])Cl | 75.4
C-S: C[S] + ONC1CC[C]1Cl | 73.2
C-N: CSC1(Cl)[CH]CC1 + [NH]O | 73.1
N-O: CSC1(Cl)CCC1[NH] + [OH] | 63.7

## CSC1(Cl)OC(O)CC(S(=O)(=O)NCCCCO)O1

O-H: CSC1(Cl)OC([O])CC(S(=O)(=O)NCCCCO)O1 + [H] | 107.4
N-H: CSC1(Cl)OC(O)CC(S(=O)(=O)[N]CCCCO)O1 + [H] | 105.1
O-H: CSC1(Cl)OC(O)CC(S(=O)(=O)NCCCC[O])O1 + [H] | 105.1
C-O: CSC1(Cl)O[CH]CC(S(=O)(=O)NCCCCO)O1 + [OH] | 100.1
C-H: CSC1(Cl)OC(O)CC(S(=O)(=O)NCC[CH]CO)O1 + [H] | 99.9
C-H: CSC1(Cl)OC(O)CC(S(=O)(=O)NC[CH]CCO)O1 + [H] | 99.7
C-H: CSC1(Cl)O[C](S(=O)(=O)NCCCCO)CC(O)O1 + [H] | 97.9
C-H: CSC1(Cl)O[C](O)CC(S(=O)(=O)NCCCCO)O1 + [H] | 97.4
C-H: [CH2]SC1(Cl)OC(O)CC(S(=O)(=O)NCCCCO)O1 + [H] | 97.2
C-H: CSC1(Cl)OC(O)CC(S(=O)(=O)NCCC[CH]O)O1 + [H] | 96.1
C-H: CSC1(Cl)OC(O)CC(S(=O)(=O)N[CH]CCCO)O1 + [H] | 95.4
C-O: [CH2]CCCNS(=O)(=O)C1CC(O)OC(Cl)(SC)O1 + [OH] | 94.7
C-N: CSC1(Cl)OC(O)CC(S([NH])(=O)=O)O1 + [CH2]CCCO | 94.4
C-C: [CH2]CNS(=O)(=O)C1CC(O)OC(Cl)(SC)O1 + [CH2]CO | 90.7
C-C: [CH2]CCNS(=O)(=O)C1CC(O)OC(Cl)(SC)O1 + [CH2]O | 87.0
C-C: [CH2]NS(=O)(=O)C1CC(O)OC(Cl)(SC)O1 + [CH2]CCO | 86.8
C-Cl: CS[C]1OC(O)CC(S(=O)(=O)NCCCCO)O1 + [Cl] | 80.0
C-S: [CH3] + O=S(=O)(NCCCCO)C1CC(O)OC([S])(Cl)O1 | 77.4
N-S: CSC1(Cl)OC(O)CC([S](=O)=O)O1 + [NH]CCCCO | 77.1
C-S: C[S] + O=S(=O)(NCCCCO)C1CC(O)O[C](Cl)O1 | 72.0
C-S: CSC1(Cl)O[CH]CC(O)O1 + O=[S](=O)NCCCCO | 68.9

## CSC1(F)CCCN1

C-F: CS[C]1CCCN1 + [F] | 108.9
C-H: CSC1(F)[CH]CCN1 + [H] | 97.9
C-H: CSC1(F)C[CH]CN1 + [H] | 97.6
N-H: CSC1(F)CCC[N]1 + [H] | 96.8
C-H: [CH2]SC1(F)CCCN1 + [H] | 94.8
C-H: CSC1(F)CC[CH]N1 + [H] | 92.3
C-S: [CH3] + FC1([S])CCCN1 | 74.5
C-S: C[S] + F[C]1CCCN1 | 71.8

## CSC1(F)OC(C=O)CCC1O

C-F: CS[C]1OC(C=O)CCC1O + [F] | 112.6
O-H: CSC1(F)OC(C=O)CCC1[O] + [H] | 108.7
C-H: CSC1(F)OC(C=O)C[CH]C1O + [H] | 101.8
C-H: CSC1(F)OC(C=O)[CH]CC1O + [H] | 101.1
C-O: CSC1(F)[CH]CCC(C=O)O1 + [OH] | 96.5
C-H: [CH2]SC1(F)OC(C=O)CCC1O + [H] | 95.4
C-H: CSC1(F)OC(C=O)CC[C]1O + [H] | 93.4
C-H: CSC1(F)OC([C]=O)CCC1O + [H] | 90.5
C-C: CSC1(F)O[CH]CCC1O + [CH]=O | 82.0
C-S: [CH3] + O=CC1CCC(O)C(F)([S])O1 | 77.4
C-S: C[S] + O=CC1CCC(O)[C](F)O1 | 74.1